Conformers (calculated, gas phase, atoms numbered as in the SMILES, hydrogens last, machine-learned potential, ±0.4 kJ/mol)

N/C=C\c1cccc(C2CCC2)c1:

conformer: shape | ΔE (kJ/mol)
- 1: H14-N1-C2-C3 153°; C2-C3-C4-C5 -146°; C7-C8-C9-C10 -122° | 0.0
- 2: H14-N1-C2-C3 23°; C2-C3-C4-C5 -148°; C7-C8-C9-C10 -51° | 0.6
- 3: H14-N1-C2-C3 153°; C2-C3-C4-C5 -148°; C7-C8-C9-C10 40° | 0.9
- 4: H14-N1-C2-C3 23°; C2-C3-C4-C5 -149°; C7-C8-C9-C10 -140° | 1.1
- 5: H14-N1-C2-C3 -154°; C2-C3-C4-C5 -33°; C7-C8-C9-C10 -40° | 1.2

S=C(CCc1ccccc1)OC[C@H]1CO1:

- 1: S1-C2-C3-C4 121°; C2-C3-C4-C5 -56°; C3-C4-C5-C6 -73°; S1-C2-O11-C12 -2°; C2-O11-C12-C13 -84° | 0.0
- 2: S1-C2-C3-C4 -127°; C2-C3-C4-C5 56°; C3-C4-C5-C6 78°; S1-C2-O11-C12 5°; C2-O11-C12-C13 173° | 1.2
- 3: S1-C2-C3-C4 -70°; C2-C3-C4-C5 -57°; C3-C4-C5-C6 109°; S1-C2-O11-C12 1°; C2-O11-C12-C13 83° | 1.5
- 4: S1-C2-C3-C4 -82°; C2-C3-C4-C5 -55°; C3-C4-C5-C6 -79°; S1-C2-O11-C12 7°; C2-O11-C12-C13 170° | 1.8
- 5: S1-C2-C3-C4 -99°; C2-C3-C4-C5 -178°; C3-C4-C5-C6 91°; S1-C2-O11-C12 1°; C2-O11-C12-C13 179° | 5.4

OB(O)CCCCCl:

- 1: H9-O1-B2-O3 -1°; O1-B2-O3-H10 -174°; O1-B2-C4-C5 165°; B2-C4-C5-C6 -78°; C4-C5-C6-C7 69° | 0.0
- 2: H9-O1-B2-O3 -1°; O1-B2-O3-H10 -180°; O1-B2-C4-C5 15°; B2-C4-C5-C6 69°; C4-C5-C6-C7 -177° | 1.1
- 3: H9-O1-B2-O3 -1°; O1-B2-O3-H10 180°; O1-B2-C4-C5 159°; B2-C4-C5-C6 -68°; C4-C5-C6-C7 -180° | 5.3

CN(C)C/N=C/CS:

- 1: C1-N2-C4-N5 -64°; N2-C4-N5-C6 -125°; N5-C6-C7-S8 -116°; C6-C7-S8-H20 61° | 0.0
- 2: C1-N2-C4-N5 64°; N2-C4-N5-C6 125°; N5-C6-C7-S8 116°; C6-C7-S8-H20 -60° | 5.4
- 3: C1-N2-C4-N5 -62°; N2-C4-N5-C6 128°; N5-C6-C7-S8 -117°; C6-C7-S8-H20 -73° | 5.5
- 4: C1-N2-C4-N5 -65°; N2-C4-N5-C6 -127°; N5-C6-C7-S8 115°; C6-C7-S8-H20 -63° | 5.6
- 5: C1-N2-C4-N5 66°; N2-C4-N5-C6 -126°; N5-C6-C7-S8 -113°; C6-C7-S8-H20 63° | 7.3

CN(C)C/N=C\CS:

- 1: C1-N2-C4-N5 63°; N2-C4-N5-C6 70°; N5-C6-C7-S8 -103°; C6-C7-S8-H20 68° | 0.0
- 2: C1-N2-C4-N5 62°; N2-C4-N5-C6 178°; N5-C6-C7-S8 -88°; C6-C7-S8-H20 -56° | 4.8
- 3: C1-N2-C4-N5 63°; N2-C4-N5-C6 74°; N5-C6-C7-S8 113°; C6-C7-S8-H20 -59° | 6.3
- 4: C1-N2-C4-N5 -62°; N2-C4-N5-C6 -124°; N5-C6-C7-S8 -104°; C6-C7-S8-H20 58° | 6.8
- 5: C1-N2-C4-N5 -173°; N2-C4-N5-C6 166°; N5-C6-C7-S8 -110°; C6-C7-S8-H20 56° | 7.2

COCC(N)=C=O:

- 1: C1-O2-C3-C4 -71°; O2-C3-C4-N5 -60°; C3-C4-N5-H13 52° | 0.0
- 2: C1-O2-C3-C4 -73°; O2-C3-C4-N5 -69°; C3-C4-N5-H13 87° | 6.4
- 3: C1-O2-C3-C4 -174°; O2-C3-C4-N5 71°; C3-C4-N5-H13 147° | 7.2
- 4: C1-O2-C3-C4 61°; O2-C3-C4-N5 -89°; C3-C4-N5-H13 -124° | 10.4